# Bond lengths and angles (calculated, isolated molecules, atoms numbered as in the SMILES, hydrogens last)

## C[C@H]1C[C@H](C(=O)O[C@@H]2CCCNC2)[C@H]2CCN[C@@H]21

bond	length (Å)
C1-C2	1.517
C2-C3	1.555
C3-C4	1.556
C4-C5	1.505
C5=O6	1.205
C5-O7	1.347
O7-C8	1.441
C8-C9	1.517
C9-C10	1.527
C10-C11	1.520
C11-N12	1.459
N12-C13	1.456
C4-C14	1.530
C14-C15	1.516
C15-C16	1.556
C16-N17	1.492
N17-C18	1.451
C18-C2	1.517
C13-C8	1.516
C18-C14	1.509

angle	value (degrees)
C1-C2-C3	113.5
C1-C2-C18	115.6
C3-C2-C18	100.6
C2-C3-C4	107.3
C3-C4-C5	114.1
C3-C4-C14	102.7
C5-C4-C14	110.9
C4-C5-O6	125.9
C4-C5-O7	110.3
O6-C5-O7	123.7
C5-O7-C8	116.1
O7-C8-C9	110.6
O7-C8-C13	106.2
C9-C8-C13	110.8

## C[C@H]1[C@@H]([C@H](C(N)=O)N(C)c2c[nH]nn2)C[C@H]1C

bond	length (Å)
C1-C2	1.519
C2-C3	1.556
C3-C4	1.510
C4-C5	1.533
C5-N6	1.357
C5=O7	1.219
C4-N8	1.466
N8-C9	1.452
N8-C10	1.380
C10:C11	1.381
C11:N12	1.357
N12:N13	1.325
N13:N14	1.311
C3-C15	1.540
C15-C16	1.545
C16-C17	1.513
C16-C2	1.557
N14:C10	1.364

angle	value (degrees)
C1-C2-C3	115.1
C1-C2-C16	114.4
C3-C2-C16	87.1
C2-C3-C4	118.7
C2-C3-C15	88.8
C4-C3-C15	118.5
C3-C4-C5	110.7
C3-C4-N8	111.5
C5-C4-N8	110.3
C4-C5-N6	114.5
C4-C5-O7	122.1
N6-C5-O7	123.4
C4-N8-C9	117.9
C4-N8-C10	116.2

## C[C@H]1C[C@H](C(C)(C)C)[C@H](Cl)C[C@@H]1OCc1cnsc1

bond	length (Å)
C1-C2	1.525
C2-C3	1.532
C3-C4	1.528
C4-C5	1.554
C5-C6	1.532
C5-C7	1.530
C5-C8	1.529
C4-C9	1.529
C9-Cl10	1.809
C9-C11	1.524
C11-C12	1.530
C12-O13	1.419
O13-C14	1.408
C14-C15	1.494
C15:C16	1.418
C16:N17	1.320
N17:S18	1.644
S18:C19	1.697
C12-C2	1.526
C19:C15	1.370

angle	value (degrees)
C1-C2-C3	113.1
C1-C2-C12	111.9
C3-C2-C12	110.1
C2-C3-C4	112.7
C3-C4-C5	114.1
C3-C4-C9	109.9
C5-C4-C9	117.2
C4-C5-C6	107.6
C4-C5-C7	113.6
C4-C5-C8	110.5
C6-C5-C7	108.0
C6-C5-C8	107.8
C7-C5-C8	109.1
C4-C9-Cl10	113.6

## C[C@H]1C[C@H](C(C)(C)C)[C@@H](Cl)C[C@H]1OCc1cnsc1

bond	length (Å)
C1-C2	1.526
C2-C3	1.530
C3-C4	1.542
C4-C5	1.565
C5-C6	1.533
C5-C7	1.529
C5-C8	1.534
C4-C9	1.533
C9-Cl10	1.805
C9-C11	1.523
C11-C12	1.521
C12-O13	1.421
O13-C14	1.416
C14-C15	1.500
C15:C16	1.422
C16:N17	1.318
N17:S18	1.646
S18:C19	1.699
C12-C2	1.519
C19:C15	1.370

angle	value (degrees)
C1-C2-C3	112.4
C1-C2-C12	113.0
C3-C2-C12	108.8
C2-C3-C4	115.0
C3-C4-C5	111.9
C3-C4-C9	105.9
C5-C4-C9	115.9
C4-C5-C6	110.9
C4-C5-C7	111.7
C4-C5-C8	110.6
C6-C5-C7	109.4
C6-C5-C8	106.0
C7-C5-C8	108.0
C4-C9-Cl10	114.4